Geometry (calculated, isolated molecules, Å, at the energy minimum)

30
C12H14O4
H -2.07 -2.06 -0.42
C -2.02 0.58 0.77
C -1.01 1.42 -1.25
H -0.06 -1.94 -1.55
H 2.36 -1.49 -1.62
C -2.48 -0.77 1.25
H 2.20 2.54 -0.90
C 1.84 -1.12 1.70
H 1.56 1.42 -2.10
C 1.31 2.28 -1.47
C 2.53 -1.15 0.49
H -0.04 -1.35 2.69
O -1.90 0.59 -0.59
H 0.53 1.13 0.19
H 0.23 3.16 -2.79
H 2.37 -0.88 2.62
H -1.94 -2.84 1.15
H -3.55 -0.86 1.03
O 1.00 3.40 -2.26
H -2.38 -0.76 2.34
C -1.71 -1.92 0.60
C 0.20 1.90 -0.50
C 0.48 -1.38 1.74
O -1.22 1.63 -2.41
C 0.47 -1.72 -0.63
C 1.84 -1.46 -0.68
O -1.80 1.53 1.46
C -0.22 -1.69 0.58
H 3.59 -0.94 0.46
H -0.09 2.76 0.09

Structure: O=C(CCO)OC(=O)CCc1ccccc1

24
C7H15NO
H 0.83 2.36 -2.27
C -0.34 0.74 -0.37
O 2.01 1.15 1.35
C 1.11 0.76 -0.84
H 2.85 -1.17 -0.61
H -2.04 -2.28 2.01
H 1.37 2.89 -0.67
H -0.45 1.50 0.41
H -0.98 1.03 -1.20
H -2.88 -0.31 -0.19
C -0.78 -0.61 0.17
H 2.51 2.13 -1.79
H -2.35 0.15 1.42
N 2.89 -0.57 0.19
H -0.14 -0.91 1.00
H -2.60 -2.73 0.40
H 1.25 -0.02 -1.60
C -2.23 -0.61 0.64
C 2.03 0.48 0.34
C -2.67 -1.97 1.18
C 1.48 2.12 -1.43
H -3.70 -1.94 1.53
H 3.49 -0.80 0.95
H -0.66 -1.38 -0.61

Structure: CCCC[C@@H](C)C(N)=O

28
C11H15BrO
H -4.15 -2.67 -0.87
C -0.25 -0.55 1.00
C -0.05 -1.73 0.28
H 1.62 -0.68 2.04
H 3.06 0.31 0.13
H 0.91 -2.24 0.35
H 0.43 0.36 2.80
H -3.44 0.06 0.00
H -3.00 -2.97 -2.16
H -0.87 -3.18 -1.07
H 3.36 2.75 -0.26
C 2.21 0.94 -0.11
H -3.86 -1.44 -2.09
C 0.84 0.05 1.84
H 3.22 1.84 -1.77
H -1.67 1.00 1.43
C -2.29 -1.63 -0.64
C -3.38 -2.21 -1.49
Br 2.66 2.15 2.45
C -1.49 0.08 0.88
C -2.49 -0.45 0.08
C 1.45 1.27 1.16
C 2.68 2.16 -0.87
H 1.81 3.74 -1.61
H 0.69 2.03 0.96
C -1.05 -2.26 -0.52
O 1.53 2.91 -1.22
H 1.54 0.37 -0.75

Structure: Cc1ccc(C[C@@H](Br)CCO)cc1